## Computed geometry and vibrations (isolated molecules, Å, at the energy minimum)

### c1cnn(CC[C@@H]2C[C@@H]3CCCC[C@@H]3N2)c1, C13H21N3

37
c1cnn(CC[C@@H]2C[C@@H]3CCCC[C@@H]3N2)c1
C 3.6003 0.1852 3.0309
C 4.3891 0.5867 1.9401
N 3.6894 1.3075 1.0649
N 2.4553 1.3775 1.5876
C 1.3994 2.0602 0.8630
C 1.1839 1.4588 -0.5155
C 0.8577 -0.0263 -0.4707
C 0.4804 -0.6046 -1.8552
C -0.9641 -1.0956 -1.7040
C -1.9807 -0.0198 -2.0854
C -3.3816 -0.3611 -1.5943
C -3.3808 -0.5102 -0.0774
C -2.4245 -1.6173 0.3490
C -1.0225 -1.4349 -0.2136
N -0.3227 -0.2898 0.3756
C 2.3563 0.7177 2.7621
H 3.8903 -0.3977 3.8857
H 5.4293 0.3861 1.7497
H 0.4940 1.9643 1.4600
H 1.6554 3.1163 0.7869
H 2.0820 1.6115 -1.1153
H 0.3603 1.9950 -0.9920
H 1.7358 -0.5571 -0.0867
H 1.1431 -1.4309 -2.1091
H 0.5740 0.1449 -2.6421
H -1.1510 -1.9898 -2.3024
H -1.9663 0.1124 -3.1694
H -1.6782 0.9323 -1.6429
H -4.0881 0.4115 -1.9010
H -3.7148 -1.2981 -2.0530
H -3.0679 0.4337 0.3734
H -4.3847 -0.7297 0.2888
H -2.8077 -2.5790 -0.0045
H -2.3715 -1.6840 1.4386
H -0.4578 -2.3668 -0.0562
H -0.0411 -0.4995 1.3250
H 1.4299 0.6904 3.3093

Harmonic vibrations (cm^-1): 25, 32, 45, 60, 118, 171, 188, 195, 290, 294, 324, 359, 365, 409, 432, 470, 525, 583, 630, 632, 667, 689, 702, 757, 775, 786, 835, 841, 847, 875, 891, 894, 924, 928, 932, 958, 966, 986, 1008, 1027, 1053, 1058, 1063, 1068, 1074, 1107, 1113, 1113, 1133, 1141, 1173, 1187, 1206, 1245, 1248, 1261, 1272, 1292, 1300, 1314, 1322, 1327, 1348, 1351, 1363, 1368, 1377, 1386, 1392, 1401, 1403, 1408, 1425, 1441, 1443, 1472, 1484, 1486, 1492, 1493, 1502, 1505, 1506, 1555, 2934, 2998, 3011, 3020, 3030, 3037, 3044, 3045, 3056, 3061, 3066, 3072, 3078, 3087, 3098, 3101, 3122, 3250, 3255, 3280, 3517
Zero-point energy: 209.1 kcal/mol
Entropy at 298.15 K (vibrations below 60 cm^-1 counted as 60): 494.4 J/(mol K)
Rotational constants (GHz): 1.268, 0.272, 0.257

### c1cnn(CC[C@@H]2C[C@H]3CCCC[C@@H]3N2)c1, C13H21N3

37
c1cnn(CC[C@@H]2C[C@H]3CCCC[C@@H]3N2)c1
C 4.3449 -2.5912 0.6086
C 3.1688 -3.1081 0.0411
N 2.0802 -2.5878 0.6065
N 2.5491 -1.7428 1.5426
C 1.6278 -0.9198 2.3047
C 1.3777 0.4326 1.6527
C 0.8402 0.3078 0.2338
C 0.3701 1.6614 -0.3528
C -1.1449 1.5100 -0.4380
C -1.9245 2.3501 -1.4300
C -3.3930 1.9168 -1.3989
C -3.5579 0.4126 -1.6285
C -2.7246 -0.4188 -0.6488
C -1.2822 0.0293 -0.7451
N -0.3604 -0.5544 0.2181
C 3.8981 -1.7100 1.5707
H 5.3637 -2.8307 0.3658
H 3.0620 -3.8367 -0.7438
H 2.0396 -0.7987 3.3058
H 0.6966 -1.4758 2.3738
H 0.6467 0.9689 2.2630
H 2.3018 1.0171 1.6439
H 1.6286 -0.1137 -0.3977
H 0.6851 2.5050 0.2616
H 0.7816 1.8068 -1.3532
H -1.5715 1.6604 0.5606
H -1.8366 3.4141 -1.2017
H -1.5145 2.2016 -2.4342
H -3.9674 2.4696 -2.1437
H -3.8125 2.1743 -0.4219
H -4.6111 0.1400 -1.5507
H -3.2471 0.1730 -2.6498
H -3.0711 -0.2634 0.3763
H -2.8242 -1.4832 -0.8699
H -0.9431 -0.1281 -1.7847
H -0.1009 -1.5082 -0.0027
H 4.4249 -1.0803 2.2663

Harmonic vibrations (cm^-1): 22, 41, 55, 78, 128, 165, 191, 210, 255, 323, 344, 360, 378, 398, 461, 469, 507, 531, 601, 633, 644, 670, 688, 758, 781, 802, 841, 844, 858, 870, 893, 908, 920, 933, 940, 957, 964, 980, 1003, 1027, 1060, 1064, 1070, 1080, 1100, 1111, 1113, 1133, 1141, 1152, 1180, 1182, 1208, 1234, 1247, 1258, 1268, 1276, 1295, 1310, 1318, 1333, 1340, 1350, 1361, 1374, 1380, 1385, 1387, 1396, 1401, 1411, 1427, 1441, 1449, 1474, 1482, 1490, 1492, 1496, 1502, 1504, 1507, 1556, 2901, 3004, 3009, 3017, 3020, 3024, 3024, 3030, 3045, 3069, 3072, 3075, 3076, 3078, 3083, 3093, 3142, 3252, 3258, 3281, 3522
Zero-point energy: 209.1 kcal/mol
Entropy at 298.15 K (vibrations below 60 cm^-1 counted as 60): 491.9 J/(mol K)
Rotational constants (GHz): 1.403, 0.249, 0.233

### c1cnn(CC[C@@H]2C[C@H]3CCCC[C@H]3N2)c1, C13H21N3

37
c1cnn(CC[C@@H]2C[C@H]3CCCC[C@H]3N2)c1
C -2.4823 3.0244 -1.7281
C -2.5005 2.5129 -3.0376
N -2.6391 1.1884 -3.0473
N -2.7216 0.8465 -1.7496
C -2.7836 -0.5507 -1.3794
C -1.4161 -1.2195 -1.4566
C -0.3828 -0.5589 -0.5637
C 1.0031 -1.2518 -0.5815
C 1.2909 -1.5972 0.8886
C 2.7595 -1.5740 1.3056
C 3.3214 -0.1597 1.4050
C 2.4486 0.7017 2.3104
C 1.0293 0.7788 1.7604
C 0.3948 -0.6030 1.6458
N -0.8351 -0.5307 0.8458
C -2.6215 1.9120 -0.9252
H -2.3888 4.0474 -1.4130
H -2.4276 3.0443 -3.9707
H -3.4856 -1.0366 -2.0535
H -3.1810 -0.5951 -0.3672
H -1.0698 -1.1921 -2.4906
H -1.5248 -2.2720 -1.1752
H -0.2693 0.4764 -0.8913
H 1.7620 -0.5807 -0.9850
H 0.9983 -2.1463 -1.2052
H 0.8920 -2.5971 1.0832
H 2.8501 -2.0485 2.2872
H 3.3513 -2.1768 0.6135
H 4.3449 -0.1974 1.7802
H 3.3676 0.2994 0.4135
H 2.8681 1.7038 2.4051
H 2.4319 0.2682 3.3156
H 1.0596 1.2448 0.7715
H 0.3920 1.4080 2.3821
H 0.1545 -0.9666 2.6476
H -1.3570 -1.3857 1.0166
H -2.6335 1.7835 0.1431

Harmonic vibrations (cm^-1): 24, 41, 47, 77, 133, 166, 173, 192, 255, 331, 341, 363, 373, 396, 452, 484, 511, 589, 632, 639, 670, 680, 690, 761, 785, 797, 822, 847, 866, 870, 891, 894, 918, 924, 934, 949, 964, 979, 1007, 1021, 1034, 1054, 1064, 1070, 1100, 1106, 1111, 1120, 1126, 1146, 1163, 1179, 1212, 1230, 1252, 1266, 1279, 1285, 1294, 1319, 1325, 1334, 1348, 1352, 1356, 1373, 1375, 1381, 1387, 1396, 1401, 1409, 1423, 1441, 1471, 1481, 1488, 1489, 1493, 1494, 1498, 1504, 1512, 1556, 3010, 3014, 3019, 3024, 3027, 3032, 3046, 3048, 3052, 3065, 3076, 3078, 3080, 3088, 3091, 3096, 3134, 3251, 3261, 3280, 3462
Zero-point energy: 209.3 kcal/mol
Entropy at 298.15 K (vibrations below 60 cm^-1 counted as 60): 492.1 J/(mol K)
Rotational constants (GHz): 1.127, 0.285, 0.260

### CCNC(=O)NC(C)(C)C, C7H16N2O

26
CCNC(=O)NC(C)(C)C
C 1.9548 0.3374 -3.1883
C 0.6137 -0.3750 -3.1151
N 0.3218 -0.9295 -1.8034
C -0.0474 -0.0608 -0.7952
O -0.3385 1.1034 -1.0111
N -0.0574 -0.6373 0.4525
C -0.6137 0.0295 1.6385
C -0.5023 -0.9797 2.7742
C 0.2185 1.2629 1.9728
C -2.0782 0.4094 1.4281
H 2.1229 0.7337 -4.1895
H 1.9758 1.1645 -2.4817
H 2.7720 -0.3452 -2.9533
H -0.1899 0.3172 -3.3523
H 0.5711 -1.1938 -3.8325
H 0.8979 -1.7041 -1.5195
H -0.1313 -1.6410 0.4592
H -0.8845 -0.5434 3.6956
H -1.0880 -1.8759 2.5600
H 0.5368 -1.2682 2.9336
H -0.1642 1.7258 2.8828
H 1.2579 0.9801 2.1381
H 0.1742 1.9857 1.1630
H -2.4749 0.8724 2.3319
H -2.6734 -0.4782 1.2090
H -2.1737 1.1100 0.6025

Harmonic vibrations (cm^-1): 57, 61, 106, 125, 155, 221, 230, 265, 287, 295, 309, 338, 348, 395, 421, 436, 467, 495, 531, 723, 780, 786, 824, 912, 938, 948, 957, 968, 1019, 1060, 1072, 1107, 1166, 1177, 1234, 1268, 1277, 1300, 1338, 1393, 1398, 1401, 1416, 1426, 1479, 1483, 1491, 1496, 1499, 1500, 1511, 1512, 1523, 1532, 1559, 1755, 3028, 3034, 3037, 3041, 3068, 3102, 3107, 3107, 3113, 3126, 3127, 3139, 3143, 3151, 3608, 3614
Zero-point energy: 146.3 kcal/mol
Entropy at 298.15 K (vibrations below 60 cm^-1 counted as 60): 450.9 J/(mol K)
Rotational constants (GHz): 2.856, 0.659, 0.643

### c1ccc2c(OCc3nnon3)[nH]cc2c1, C10H8N4O2

24
c1ccc2c(OCc3nnon3)[nH]cc2c1
C 2.3782 -1.6237 2.6125
C 2.2663 -0.1999 2.7064
C 1.3692 0.4959 1.9479
C 0.5420 -0.2307 1.0499
C -0.4468 0.1451 0.1597
O -0.9645 1.3795 -0.0945
C -0.5676 1.9562 -1.3315
C -1.6644 1.8242 -2.3347
N -2.3039 0.6326 -2.6230
N -3.1728 0.8726 -3.4972
O -3.1160 2.2203 -3.7990
N -2.1518 2.7986 -3.0379
N -0.9263 -0.9762 -0.4490
C -0.2758 -2.0901 0.0089
C 0.6473 -1.6640 0.9520
C 1.5942 -2.3493 1.7620
H 3.1025 -2.1294 3.2355
H 2.9080 0.3281 3.3975
H 1.2836 1.5707 2.0259
H 0.3388 1.4741 -1.6996
H -0.3732 3.0139 -1.1711
H -1.6418 -0.9547 -1.1583
H -0.5139 -3.0686 -0.3651
H 1.6885 -3.4249 1.7031

Harmonic vibrations (cm^-1): 24, 59, 62, 111, 129, 210, 212, 243, 298, 374, 431, 463, 510, 547, 571, 577, 621, 663, 676, 689, 695, 722, 733, 759, 762, 764, 778, 845, 904, 944, 963, 983, 1002, 1012, 1033, 1055, 1082, 1112, 1125, 1162, 1178, 1246, 1262, 1278, 1330, 1347, 1386, 1401, 1416, 1461, 1462, 1490, 1496, 1532, 1579, 1598, 1603, 1686, 3060, 3133, 3178, 3185, 3196, 3205, 3275, 3612
Zero-point energy: 110.8 kcal/mol
Entropy at 298.15 K (vibrations below 60 cm^-1 counted as 60): 463.6 J/(mol K)
Rotational constants (GHz): 1.835, 0.260, 0.232